Enthalpies of homolysis of C=CC(N)C(=O)OCS, calculated (isolated molecules, 298.15 K, some bonds left out, from a machine-learned potential, ±2 kJ/mol):

{"bond": "C-H", "radicals_formed": "[CH]=CC(N)C(=O)OCS + [H]", "enthalpy_of_homolysis_kj_per_mol": 468.8}
{"bond": "C-H", "radicals_formed": "C=[C]C(N)C(=O)OCS + [H]", "enthalpy_of_homolysis_kj_per_mol": 459.2}
{"bond": "N-H", "radicals_formed": "C=CC([NH])C(=O)OCS + [H]", "enthalpy_of_homolysis_kj_per_mol": 427.4}
{"bond": "C-O", "radicals_formed": "C=CC(N)[C]=O + [O]CS", "enthalpy_of_homolysis_kj_per_mol": 412.9}
{"bond": "C-H", "radicals_formed": "C=CC(N)C(=O)O[CH]S + [H]", "enthalpy_of_homolysis_kj_per_mol": 405.7}
{"bond": "S-H", "radicals_formed": "C=CC(N)C(=O)OC[S] + [H]", "enthalpy_of_homolysis_kj_per_mol": 369.0}
{"bond": "C-C", "radicals_formed": "[CH]=C + N[CH]C(=O)OCS", "enthalpy_of_homolysis_kj_per_mol": 335.4}
{"bond": "C-S", "radicals_formed": "[CH2]OC(=O)C(N)C=C + [SH]", "enthalpy_of_homolysis_kj_per_mol": 314.9}
{"bond": "C-H", "radicals_formed": "C=C[C](N)C(=O)OCS + [H]", "enthalpy_of_homolysis_kj_per_mol": 300.2}
{"bond": "C-C", "radicals_formed": "C=C[CH]N + O=[C]OCS", "enthalpy_of_homolysis_kj_per_mol": 299.7}
{"bond": "C-N", "radicals_formed": "C=C[CH]C(=O)OCS + [NH2]", "enthalpy_of_homolysis_kj_per_mol": 282.1}